# Calculated bond lengths and angles (isolated molecules, atoms numbered as in the SMILES, hydrogens last)

## CC(=O)OCCCCN[N+](=O)[O-]

| bond | length (Å) |
| --- | --- |
| C1-C2 | 1.499 |
| C2=O3 | 1.201 |
| C2-O4 | 1.353 |
| O4-C5 | 1.444 |
| C5-C6 | 1.513 |
| C6-C7 | 1.528 |
| C7-C8 | 1.527 |
| C8-N9 | 1.456 |
| N9-N10 | 1.377 |
| N10=O11 | 1.221 |
| N10-O12 | 1.219 |

| angle | value (degrees) |
| --- | --- |
| C1-C2-O3 | 126.1 |
| C1-C2-O4 | 111.0 |
| O3-C2-O4 | 122.9 |
| C2-O4-C5 | 115.1 |
| O4-C5-C6 | 108.1 |
| C5-C6-C7 | 115.3 |
| C6-C7-C8 | 115.4 |
| C7-C8-N9 | 114.8 |
| C8-N9-N10 | 116.7 |
| N9-N10-O11 | 116.1 |
| N9-N10-O12 | 117.5 |
| O11-N10-O12 | 126.3 |

## CC(=O)OCCCCOC(C)=O

| bond | length (Å) |
| --- | --- |
| C1-C2 | 1.499 |
| C2=O3 | 1.206 |
| C2-O4 | 1.343 |
| O4-C5 | 1.441 |
| C5-C6 | 1.515 |
| C6-C7 | 1.526 |
| C7-C8 | 1.517 |
| C8-O9 | 1.435 |
| O9-C10 | 1.352 |
| C10-C11 | 1.496 |
| C10=O12 | 1.204 |

| angle | value (degrees) |
| --- | --- |
| C1-C2-O3 | 125.2 |
| C1-C2-O4 | 111.0 |
| O3-C2-O4 | 123.8 |
| C2-O4-C5 | 115.5 |
| O4-C5-C6 | 110.7 |
| C5-C6-C7 | 113.0 |
| C6-C7-C8 | 113.5 |
| C7-C8-O9 | 108.9 |
| C8-O9-C10 | 117.0 |
| O9-C10-C11 | 110.9 |
| O9-C10-O12 | 123.8 |
| C11-C10-O12 | 125.2 |